Bond strengths, calculated (isolated molecules, 298.15 K, ±3 kJ/mol)

**CC(C)C=C=O**

bond,radicals formed,bond dissociation enthalpy (kJ/mol)
C-C,[CH3] (methyl radical) + C[CH]C=C=O,326.7
C-C,C[CH]C (isopropyl radical) + [CH]=C=O,379.8
C-H,[CH2]C(C)C=C=O + [H] (hydrogen atom),427.9
C-H,C[C](C)C=C=O + [H] (hydrogen atom),366.3
C-H,CC(C)[C]=C=O + [H] (hydrogen atom),424.6

**COC(=O)C1CC(Cc2ccccc2)OC1=O**

bond,radicals formed,bond dissociation enthalpy (kJ/mol)
C-O,[CH3] (methyl radical) + [O]C(=O)C1CC(Cc2ccccc2)OC1=O,374.1
C-O,C[O] (methoxy radical) + O=[C]C1CC(Cc2ccccc2)OC1=O,426.0
C-C,CO[C]=O + O=C1[CH]CC(Cc2ccccc2)O1,364.1
C-C,COC(=O)C1C[CH]OC1=O + [CH2]c1ccccc1 (benzyl radical),332.9
C-C,[CH2]C1CC(C(=O)OC)C(=O)O1 + [c]1ccccc1 (phenyl radical),442.2
C-H,[CH2]OC(=O)C1CC(Cc2ccccc2)OC1=O + [H] (hydrogen atom),418.0
C-H,COC(=O)[C]1CC(Cc2ccccc2)OC1=O + [H] (hydrogen atom),385.1
C-H,COC(=O)C1[CH]C(Cc2ccccc2)OC1=O + [H] (hydrogen atom),421.4
C-H,COC(=O)C1C[C](Cc2ccccc2)OC1=O + [H] (hydrogen atom),408.4
C-H,COC(=O)C1CC([CH]c2ccccc2)OC1=O + [H] (hydrogen atom),386.6
C-H,COC(=O)C1CC(Cc2[c]cccc2)OC1=O + [H] (hydrogen atom),469.8
C-H,COC(=O)C1CC(Cc2c[c]ccc2)OC1=O + [H] (hydrogen atom),471.4
C-H,COC(=O)C1CC(Cc2cc[c]cc2)OC1=O + [H] (hydrogen atom),472.9

**C[Si](C)(C)C(O)Cc1ccc(C#N)cc1**

bond,radicals formed,bond dissociation enthalpy (kJ/mol)
C-Si,[CH3] (methyl radical) + C[Si](C)C(O)Cc1ccc(C#N)cc1,391.1
C-Si,C[Si](C)C + N#Cc1ccc(C[CH]O)cc1,348.1
C-O,C[Si](C)(C)[CH]Cc1ccc(C#N)cc1 + [OH] (hydroxyl radical),376.2
C-C,C[Si](C)(C)[CH]O + [CH2]c1ccc(C#N)cc1,290.5
C-C,[CH2]C(O)[Si](C)(C)C + N#Cc1cc[c]cc1,427.5
C-C,C[Si](C)(C)C(O)Cc1cc[c]cc1 + [C]#N,560.9
C-H,[CH2][Si](C)(C)C(O)Cc1ccc(C#N)cc1 + [H] (hydrogen atom),422.3
C-H,C[Si](C)(C)[C](O)Cc1ccc(C#N)cc1 + [H] (hydrogen atom),378.3
O-H,C[Si](C)(C)C([O])Cc1ccc(C#N)cc1 + [H] (hydrogen atom),395.0
C-H,C[Si](C)(C)C(O)[CH]c1ccc(C#N)cc1 + [H] (hydrogen atom),359.4
C-H,C[Si](C)(C)C(O)Cc1[c]cc(C#N)cc1 + [H] (hydrogen atom),474.3
C-H,C[Si](C)(C)C(O)Cc1c[c]c(C#N)cc1 + [H] (hydrogen atom),478.4